# Computed electron affinities of radicals (gas phase, 298.15 K, ±0.5 kcal/mol)

radical	anion	electron affinity (kcal/mol)
CC(C)CSCC[NH]	CC(C)CSCC[NH-]	23.4
[NH]CCC(=NO)C1CC1	[NH-]CCC(=NO)C1CC1	24.6
NCCC(=N[O])C1CC1	NCCC(=N[O-])C1CC1	39.8
[CH2]C(=O)N(C)COC	[CH2-]C(=O)N(C)COC	41.8
C=CC1CCCC([S])O1	C=CC1CCCC([S-])O1	54.4